Calculated geometry (isolated molecules, Å, at the energy minimum)

**C[S@](=O)[C@H](O)C(=O)CC1CCC1, C8H14O3S**

Rotational constants (GHz): 1.550, 0.445, 0.385

26
C[S@](=O)[C@H](O)C(=O)CC1CCC1 C8H14O3S
C 0.7618 1.7396 0.3354
O 0.4980 -2.3546 -0.8662
H 0.6798 0.2029 1.8596
H 0.9858 -0.4150 0.2535
H 2.6855 2.6811 1.0866
H 0.8354 1.1596 -1.7664
H -0.2715 2.5283 -1.5198
H -1.3930 -4.5887 -1.0985
H 2.8688 1.2655 0.0300
H -0.9244 -1.9647 1.5609
C 0.4219 0.3447 0.8032
C -1.4612 -1.4396 0.7668
O -1.9088 0.8409 0.4943
S -0.9847 -2.2946 -0.8166
H -2.5975 -3.8468 -0.0028
C 1.9175 2.9174 -1.0407
H -0.9328 -4.2058 0.5825
C -1.0337 0.0177 0.6725
O -2.8353 -1.5429 0.9094
C -1.5449 -3.9066 -0.2664
H 2.6391 2.8891 -1.8530
H 0.2038 2.4801 0.9089
C 0.6431 2.0550 -1.1728
C 2.2518 2.1374 0.2501
H 1.6690 3.9543 -0.8199
H -3.1735 -0.6542 0.7095

**C[S@](=O)[C@H](O)C(=O)CCC#N, C6H9NO3S**

Rotational constants (GHz): 1.748, 0.499, 0.413

20
C[S@](=O)[C@H](O)C(=O)CCC#N C6H9NO3S
H -3.4457 -0.2607 -0.2824
C 1.0543 0.8308 0.5816
O -0.8275 -0.6427 -2.3238
H -1.2952 0.7411 -0.8749
H 0.7398 1.8601 0.3902
C 0.7448 0.0298 -0.6462
S -1.4336 -1.4419 0.1248
H 0.4205 0.4685 1.3948
C 2.5368 0.7702 0.9312
H 0.0600 -0.9472 -2.5703
C 2.8488 1.6433 2.0610
H 3.1429 1.0697 0.0781
O -1.4284 -0.8539 1.4872
H 2.8246 -0.2492 1.1834
H -3.0883 -1.4530 -1.5848
C -0.7106 -0.1690 -1.0280
H -3.7102 -2.0039 -0.0010
N 3.0754 2.3484 2.9484
O 1.5905 -0.4745 -1.3555
C -3.0989 -1.2661 -0.5138

**C[S@](=O)[C@H](O)C(=O)CCF, C5H9FO3S**

Rotational constants (GHz): 1.515, 0.861, 0.706

19
C[S@](=O)[C@H](O)C(=O)CCF C5H9FO3S
H -1.0810 -0.4047 -0.3281
O 0.7435 -0.6117 1.7960
C 0.5097 1.9596 0.0551
H 0.7351 2.9104 -0.4231
F -1.8471 2.1633 -0.0261
H -1.0202 -2.5394 0.9033
H -0.0570 -3.2377 -0.4472
H -0.9254 1.1276 1.4403
H 0.4280 -0.7043 -2.5640
O 0.9839 1.1062 -2.1203
C -0.0800 -0.4726 -0.7611
C 0.5030 0.9113 -1.0245
H 1.3166 1.7122 0.7501
H 0.4544 -3.4842 1.2504
C -0.0259 -2.8062 0.5498
H -0.7694 2.8951 1.5072
C -0.7732 2.0280 0.8508
O -0.0680 -1.2335 -1.9174
S 0.9728 -1.3197 0.5088

**C[S@](=O)[C@@H](O)C(=O)CCF, C5H9FO3S**

Rotational constants (GHz): 1.524, 0.900, 0.730

19
C[S@](=O)[C@@H](O)C(=O)CCF C5H9FO3S
H 0.9707 -2.6087 0.9958
O -0.0769 2.3488 0.8915
C -0.0434 -0.7315 1.3371
H -1.6993 -0.5370 -2.0072
C 0.8310 1.4546 -1.4352
C -0.6365 -0.7015 -0.0438
H 1.4218 0.7644 -0.8361
S -0.5661 2.0608 -0.4796
F 2.1967 -1.0527 0.6828
O -2.1100 0.2696 -1.6572
C -1.5275 0.4613 -0.4161
H -0.8204 -1.0882 2.0197
H -2.2690 0.6591 0.3616
C 1.1665 -1.6264 1.4192
O -0.4247 -1.5497 -0.8868
H 0.4568 0.9794 -2.3402
H 0.1959 0.2908 1.6412
H 1.5111 -1.7219 2.4466
H 1.4231 2.3286 -1.6934